# Reaction thermochemistry, calculated (gas phase, 298.15 K, ±0.03 eV)

reaction                                                                                                       type                                           reaction enthalpy (eV)
O=C(O)C=COCC(=O)O + ClCl (chlorine) -> O=C(O)C=COC(Cl)C(=O)O + Cl (hydrogen chloride)                          chlorination of a saturated carbon             -1.089
O=C(O)C=COCC(=O)O + Cl (hydrogen chloride) -> O=C(O)COCC(Cl)C(=O)O                                             addition of hydrogen chloride to the C=C bond  -0.229
O=C(O)C=COCC(=O)O + CO (methanol) -> COC(=O)COC=CC(=O)O + O (water)                                            esterification with methanol                   -0.215
O=C(O)C=COCC(=O)O + Br (hydrogen bromide) -> O=C(O)COC(Br)CC(=O)O                                              addition of hydrogen bromide to the C=C bond   -0.566
O=C(O)CC=COCC(F)(F)F + O (water) -> O=C(O)CC(O)COCC(F)(F)F                                                     addition of water to the C=C bond              -0.392
O=C(O)CC=COCC(F)(F)F + ClCl (chlorine) -> O=C(O)CC=COC(Cl)C(F)(F)F + Cl (hydrogen chloride)                    chlorination of a saturated carbon             -1.143
O=C(O)CC=COCC(F)(F)F + CO (methanol) -> COC(=O)CC=COCC(F)(F)F + O (water)                                      esterification with methanol                   -0.216
O=C(O)CC=COCC(F)(F)F + BrBr (bromine) -> O=C(O)CC(Br)C(Br)OCC(F)(F)F                                           addition of bromine to the C=C bond            -1.145
O=C(O)CC=COCc1ccc(C(F)(F)F)cc1 + CN (methylamine) -> CNC(=O)CC=COCc1ccc(C(F)(F)F)cc1 + O (water)               condensation of the acid with methylamine      -0.257
O=C(O)CC=COCc1ccc(C(F)(F)F)cc1 + O (water) -> O=C(O)CCC(O)OCc1ccc(C(F)(F)F)cc1                                 addition of water to the C=C bond              -0.784
O=C(O)CC=COCc1ccc(C(F)(F)F)cc1 + C (methane) -> COC=CCC(=O)O + Cc1ccc(C(F)(F)F)cc1                             exchange of groups with methane                0.156
O=C(O)CC=COCc1ccc(C(F)(F)F)cc1 + ClCl (chlorine) -> O=C(O)CC=COCc1ccc(C(F)(F)F)cc1Cl + Cl (hydrogen chloride)  chlorination of the aromatic ring              -1.258
O=C(O)COC=CC1CO1 + CN (methylamine) -> CNC(=O)COC=CC1CO1 + O (water)                                           condensation of the acid with methylamine      -0.395
O=C(O)COC=CC1CO1 + CO (methanol) -> COC(=O)COC=CC1CO1 + O (water)                                              esterification with methanol                   -0.161
O=C(O)COC=CC1CO1 + Br (hydrogen bromide) -> O=C(O)COC(Br)CC1CO1                                                addition of hydrogen bromide to the C=C bond   -0.752
O=C(O)COC=CC1CO1 + ClCl (chlorine) -> O=C(O)COC=CC1OC1Cl + Cl (hydrogen chloride)                              chlorination of a saturated carbon             -1.237
O=CC=COCCCl + CO (methanol) -> COC(O)C=COCCCl                                                                  addition of methanol to the carbonyl group     -0.208
O=CC=COCCCl + C (methane) -> CCCl (chloroethane) + COC=CC=O                                                    exchange of groups with methane                0.139
O=CC=COCCCl + Cl (hydrogen chloride) -> O=CCC(Cl)OCCCl                                                         addition of hydrogen chloride to the C=C bond  -0.427
O=CC=COCCCl + O (water) -> O=CC=COCCO + Cl (hydrogen chloride)                                                 exchange of chlorine for hydroxyl              0.175
O=CC=COCS + CO (methanol) -> COC(O)C=COCS                                                                      addition of methanol to the carbonyl group     -0.259
O=CC=COCS + Cl (hydrogen chloride) -> O=CC(Cl)COCS                                                             addition of hydrogen chloride to the C=C bond  -0.222
O=CC=COCS + ClCl (chlorine) -> O=CC=COC(S)Cl + Cl (hydrogen chloride)                                          chlorination of a saturated carbon             -1.170
O=CC=COCS + O (water) -> OC(O)C=COCS                                                                           hydration of the carbonyl group                -0.049